## Bond lengths and angles, calculated (isolated molecules, atoms numbered as in the SMILES, hydrogens last)

### O=C(Nc1ncon1)c1cncc(/N=N/c2ncno2)c1

bond: length (Å)
- O1=C2: 1.210
- C2-N3: 1.391
- N3-C4: 1.377
- C4:N5: 1.376
- N5:C6: 1.291
- C6:O7: 1.326
- O7:N8: 1.408
- C2-C9: 1.486
- C9:C10: 1.399
- C10:N11: 1.331
- N11:C12: 1.334
- C12:C13: 1.392
- C13-N14: 1.413
- N14=N15: 1.255
- N15-C16: 1.399
- C16:N17: 1.297
- N17:C18: 1.369
- C18:N19: 1.304
- N19:O20: 1.396
- C13:C21: 1.392
- N8:C4: 1.307
- C21:C9: 1.383
- O20:C16: 1.335

angle: value (degrees)
- O1-C2-N3: 119.4
- O1-C2-C9: 121.8
- N3-C2-C9: 118.7
- C2-N3-C4: 129.7
- N3-C4-N5: 118.3
- N3-C4-N8: 126.3
- N5-C4-N8: 115.4
- C4-N5-C6: 101.1
- N5-C6-O7: 114.8
- C6-O7-N8: 106.2
- O7-N8-C4: 102.5
- C2-C9-C10: 117.9
- C2-C9-C21: 122.9
- C10-C9-C21: 119.1

### O=C(Nc1ncon1)c1onnc1B(O)O

bond: length (Å)
- O1=C2: 1.204
- C2-N3: 1.369
- N3-C4: 1.377
- C4:N5: 1.377
- N5:C6: 1.291
- C6:O7: 1.325
- O7:N8: 1.412
- C2-C9: 1.499
- C9:O10: 1.331
- O10:N11: 1.409
- N11:N12: 1.255
- N12:C13: 1.389
- C13-B14: 1.558
- B14-O15: 1.362
- B14-O16: 1.350
- N8:C4: 1.308
- C13:C9: 1.367

angle: value (degrees)
- O1-C2-N3: 125.1
- O1-C2-C9: 121.0
- N3-C2-C9: 113.9
- C2-N3-C4: 124.6
- N3-C4-N5: 118.0
- N3-C4-N8: 126.2
- N5-C4-N8: 115.8
- C4-N5-C6: 100.9
- N5-C6-O7: 114.8
- C6-O7-N8: 106.5
- O7-N8-C4: 101.9
- C2-C9-O10: 114.5
- C2-C9-C13: 136.6
- O10-C9-C13: 108.9

### O=C(Nc1ncsc1F)n1ccc(O)n1

bond: length (Å)
- O1=C2: 1.206
- C2-N3: 1.360
- N3-C4: 1.394
- C4:N5: 1.371
- N5:C6: 1.300
- C6:S7: 1.721
- S7:C8: 1.719
- C8-F9: 1.319
- C2-N10: 1.408
- N10:C11: 1.360
- C11:C12: 1.367
- C12:C13: 1.416
- C13-O14: 1.342
- C13:N15: 1.315
- C8:C4: 1.361
- N15:N10: 1.366

angle: value (degrees)
- O1-C2-N3: 126.7
- O1-C2-N10: 121.2
- N3-C2-N10: 112.1
- C2-N3-C4: 122.2
- N3-C4-N5: 118.9
- N3-C4-C8: 126.7
- N5-C4-C8: 114.4
- C4-N5-C6: 110.5
- N5-C6-S7: 116.0
- C6-S7-C8: 88.0
- S7-C8-F9: 121.0
- S7-C8-C4: 111.1
- F9-C8-C4: 127.9
- C2-N10-C11: 125.6

### O=C(Nc1ncsn1)[C@H]1Cc2c(cccc2C(F)F)O1

bond: length (Å)
- O1=C2: 1.208
- C2-N3: 1.369
- N3-C4: 1.382
- C4:N5: 1.372
- N5:C6: 1.306
- C6:S7: 1.701
- S7:N8: 1.646
- C2-C9: 1.533
- C9-C10: 1.535
- C10-C11: 1.504
- C11:C12: 1.385
- C12:C13: 1.383
- C13:C14: 1.393
- C14:C15: 1.393
- C15:C16: 1.394
- C16-C17: 1.499
- C17-F18: 1.364
- C17-F19: 1.354
- C12-O20: 1.372
- N8:C4: 1.311
- O20-C9: 1.443
- C16:C11: 1.388

angle: value (degrees)
- O1-C2-N3: 125.9
- O1-C2-C9: 120.6
- N3-C2-C9: 113.5
- C2-N3-C4: 127.7
- N3-C4-N5: 115.5
- N3-C4-N8: 124.1
- N5-C4-N8: 120.4
- C4-N5-C6: 107.4
- N5-C6-S7: 112.5
- C6-S7-N8: 93.0
- S7-N8-C4: 106.7
- C2-C9-C10: 110.8
- C2-C9-O20: 111.1
- C10-C9-O20: 106.9